Calculated bond dissociation enthalpy by substituent (gas phase, 298.15 K, ±0.6 kcal/mol)

substituent,molecule,product,bond dissociation enthalpy (kcal/mol)
cyclopropyl,O=C(O)c1cccc(C(=O)CC2CC2)c1,O=C(O)c1[c]ccc(C(=O)CC2CC2)c1 + [H],114.0
isopropyl,CC(C)CC(=O)c1cccc(C(=O)O)c1,CC(C)CC(=O)c1cc[c]c(C(=O)O)c1 + [H],114.0
vinyl,C=CCC(=O)c1cccc(C(=O)O)c1,C=CCC(=O)c1cc[c]c(C(=O)O)c1 + [H],114.0
ethyl,CCCC(=O)c1cccc(C(=O)O)c1,CCCC(=O)c1cc[c]c(C(=O)O)c1 + [H],114.0
phenyl,O=C(O)c1cccc(C(=O)Cc2ccccc2)c1,O=C(O)c1[c]ccc(C(=O)Cc2ccccc2)c1 + [H],114.0
methylthio,CSCC(=O)c1cccc(C(=O)O)c1,CSCC(=O)c1cc[c]c(C(=O)O)c1 + [H],114.0
amino,NCC(=O)c1cccc(C(=O)O)c1,NCC(=O)c1cc[c]c(C(=O)O)c1 + [H],114.0
formyl,O=CCC(=O)c1cccc(C(=O)O)c1,O=CCC(=O)c1cc[c]c(C(=O)O)c1 + [H],114.1
methoxy,COCC(=O)c1cccc(C(=O)O)c1,COCC(=O)c1cc[c]c(C(=O)O)c1 + [H],114.1
mercapto,O=C(O)c1cccc(C(=O)CS)c1,O=C(O)c1[c]ccc(C(=O)CS)c1 + [H],114.1
methoxycarbonyl,COC(=O)CC(=O)c1cccc(C(=O)O)c1,COC(=O)CC(=O)c1cc[c]c(C(=O)O)c1 + [H],114.1
acetamido,CC(=O)NCC(=O)c1cccc(C(=O)O)c1,CC(=O)NCC(=O)c1cc[c]c(C(=O)O)c1 + [H],114.1
hydroxy,O=C(O)c1cccc(C(=O)CO)c1,O=C(O)c1[c]ccc(C(=O)CO)c1 + [H],114.1
trifluoromethyl,O=C(O)c1cccc(C(=O)CC(F)(F)F)c1,O=C(O)c1[c]ccc(C(=O)CC(F)(F)F)c1 + [H],114.2
cyano,N#CCC(=O)c1cccc(C(=O)O)c1,N#CCC(=O)c1cc[c]c(C(=O)O)c1 + [H],114.3
carbamoyl,NC(=O)CC(=O)c1cccc(C(=O)O)c1,NC(=O)CC(=O)c1cc[c]c(C(=O)O)c1 + [H],114.3
carboxy,O=C(O)CC(=O)c1cccc(C(=O)O)c1,O=C(O)CC(=O)c1cc[c]c(C(=O)O)c1 + [H],114.3
methylsulfonyl,CS(=O)(=O)CC(=O)c1cccc(C(=O)O)c1,CS(=O)(=O)CC(=O)c1cc[c]c(C(=O)O)c1 + [H],114.4
acetyl,CC(=O)CC(=O)c1cccc(C(=O)O)c1,CC(=O)CC(=O)c1cc[c]c(C(=O)O)c1 + [H],114.7
acetoxy,CC(=O)OCC(=O)c1cccc(C(=O)O)c1,CC(=O)OCC(=O)c1cc[c]c(C(=O)O)c1 + [H],115.0

substituent,molecule,product,bond dissociation enthalpy (kcal/mol)
tert-butyl,CC(=O)Oc1ncccc1C(C)(C)C,CC(=O)Oc1ncc[c]c1C(C)(C)C + [H],110.8
acetyl,CC(=O)Oc1ncccc1C(C)=O,CC(=O)Oc1ncc[c]c1C(C)=O + [H],111.5
aminomethyl,CC(=O)Oc1ncccc1CN,CC(=O)Oc1ncc[c]c1CN + [H],112.3
dimethylamino,CC(=O)Oc1ncccc1N(C)C,CC(=O)Oc1ncc[c]c1N(C)C + [H],112.3
cyclopropyl,CC(=O)Oc1ncccc1C1CC1,CC(=O)Oc1ncc[c]c1C1CC1 + [H],112.4
methyl,CC(=O)Oc1ncccc1C,CC(=O)Oc1ncc[c]c1C + [H],112.6
carbamoyl,CC(=O)Oc1ncccc1C(N)=O,CC(=O)Oc1ncc[c]c1C(N)=O + [H],112.6
benzyl,CC(=O)Oc1ncccc1Cc1ccccc1,CC(=O)Oc1ncc[c]c1Cc1ccccc1 + [H],112.6
methoxy,COc1cccnc1OC(C)=O,COc1[c]ccnc1OC(C)=O + [H],112.8
phenyl,CC(=O)Oc1ncccc1-c1ccccc1,CC(=O)Oc1ncc[c]c1-c1ccccc1 + [H],112.9
mercapto,CC(=O)Oc1ncccc1S,CC(=O)Oc1ncc[c]c1S + [H],113.1
formyl,CC(=O)Oc1ncccc1C=O,CC(=O)Oc1ncc[c]c1C=O + [H],113.2
hydroxymethyl,CC(=O)Oc1ncccc1CO,CC(=O)Oc1ncc[c]c1CO + [H],113.2
carboxy,CC(=O)Oc1ncccc1C(=O)O,CC(=O)Oc1ncc[c]c1C(=O)O + [H],113.6
ethynyl,C#Cc1cccnc1OC(C)=O,C#Cc1[c]ccnc1OC(C)=O + [H],114.0
methylsulfonyl,CC(=O)Oc1ncccc1S(C)(=O)=O,CC(=O)Oc1ncc[c]c1S(C)(=O)=O + [H],114.0
acetoxy,CC(=O)Oc1cccnc1OC(C)=O,CC(=O)Oc1[c]ccnc1OC(C)=O + [H],114.1
trifluoromethyl,CC(=O)Oc1ncccc1C(F)(F)F,CC(=O)Oc1ncc[c]c1C(F)(F)F + [H],114.2
fluoro,CC(=O)Oc1ncccc1F,CC(=O)Oc1ncc[c]c1F + [H],115.2
nitro,CC(=O)Oc1ncccc1[N+](=O)[O-],CC(=O)Oc1ncc[c]c1[N+](=O)[O-] + [H],115.5